Torsional profiles, calculated (gas phase, the rest relaxed at each angle, atoms numbered as in the SMILES, hydrogens last, ±0.004 eV)

**O=C[C@@H]1CS1**

| O1-C2-C3-C4 angle (degrees) | energy (eV) |
| --- | --- |
| 0 | 0.092 |
| 15 | 0.104 |
| 30 | 0.126 |
| 45 | 0.151 |
| 60 | 0.174 |
| 75 | 0.195 |
| 90 | 0.219 |
| 105 | 0.247 |
| 120 | 0.274 |
| 135 | 0.280 |
| 150 | 0.227 |
| 165 | 0.131 |
| 180 | 0.054 |
| 195 | 0.011 |
| 210 | 0.000 |
| 225 | 0.016 |
| 240 | 0.055 |
| 255 | 0.112 |
| 270 | 0.172 |
| 285 | 0.208 |
| 300 | 0.204 |
| 315 | 0.166 |
| 330 | 0.123 |
| 345 | 0.097 |

**CSC1=C[C@@H](c2ccc(Cl)cc2)C1**

| C1-S2-C3-C4 angle (degrees) | energy (eV) |
| --- | --- |
| 0 | 0.000 |
| 15 | 0.019 |
| 30 | 0.069 |
| 45 | 0.131 |
| 60 | 0.179 |
| 75 | 0.196 |
| 90 | 0.186 |
| 105 | 0.160 |
| 120 | 0.134 |
| 135 | 0.107 |
| 150 | 0.088 |
| 165 | 0.083 |
| 180 | 0.083 |
| 195 | 0.074 |
| 210 | 0.074 |
| 225 | 0.090 |
| 240 | 0.118 |
| 255 | 0.151 |
| 270 | 0.182 |
| 285 | 0.200 |
| 300 | 0.190 |
| 315 | 0.139 |
| 330 | 0.076 |
| 345 | 0.023 |

**O=c1cc(S)[nH]c(=O)[nH]1**

| C3-C4-S5-H11 angle (degrees) | energy (eV) |
| --- | --- |
| 0 | 0.000 |
| 15 | 0.004 |
| 30 | 0.016 |
| 45 | 0.033 |
| 60 | 0.049 |
| 75 | 0.054 |
| 90 | 0.049 |
| 105 | 0.034 |
| 120 | 0.018 |
| 135 | 0.009 |
| 150 | 0.012 |
| 165 | 0.027 |
| 180 | 0.036 |
| 195 | 0.027 |
| 210 | 0.012 |
| 225 | 0.009 |
| 240 | 0.018 |
| 255 | 0.034 |
| 270 | 0.049 |
| 285 | 0.054 |
| 300 | 0.049 |
| 315 | 0.033 |
| 330 | 0.016 |
| 345 | 0.004 |